Isomers, calculated (gas phase, 298.15 K, from a machine-learned potential, ±1 kJ/mol):

C14H15N5S

| isomer | relative enthalpy (kJ/mol) |
| --- | --- |
| C#C[C@H]1Cc2nnc(N(C)[C@H]3SCC[C@H]3C#N)nc2C1 | 4.3 |
| C#C[C@H]1Cc2nnc(N(C)[C@@H]3SCC[C@@H]3C#N)nc2C1 | 2.4 |
| C#C[C@H]1Cc2nnc(N(C)[C@H]3SCC[C@@H]3C#N)nc2C1 | 0.0 |
| C#C[C@H]1Cc2nnc(N(C)[C@@H]3SCC[C@H]3C#N)nc2C1 | 0.0 |

C6H11BF2O4

| isomer | relative enthalpy (kJ/mol) |
| --- | --- |
| CO[C@]1(B(O)O)CCO[C@H]1C(F)F | 9.0 |
| CO[C@]1(B(O)O)CCO[C@@H]1C(F)F | 0.0 |

C3H5NO5S

| isomer | relative enthalpy (kJ/mol) |
| --- | --- |
| CS(=O)(=O)[C@H]1O[C@H]1[N+](=O)[O-] | 16.2 |
| CS(=O)(=O)[C@H]1O[C@@H]1[N+](=O)[O-] | 0.0 |